## Computed conformers (isolated molecules, atoms numbered as in the SMILES, hydrogens last, machine-learned potential, ±0.1 kcal/mol)

### CSC[Si@@](C)(CCn1ncnn1)[C@H]1CCNC1

conformer,shape,energy above the lowest (kcal/mol)
1,C1-S2-C3-Si4 178°; S2-C3-Si4-C5 -175°; C3-Si4-C6-C7 -43°; Si4-C6-C7-N8 -59°; C6-C7-N8-N9 110°,0.00
2,C1-S2-C3-Si4 -177°; S2-C3-Si4-C5 71°; C3-Si4-C6-C7 -73°; Si4-C6-C7-N8 59°; C6-C7-N8-N9 -118°,0.19
3,C1-S2-C3-Si4 -177°; S2-C3-Si4-C5 -57°; C3-Si4-C6-C7 163°; Si4-C6-C7-N8 58°; C6-C7-N8-N9 68°,0.43
4,C1-S2-C3-Si4 -178°; S2-C3-Si4-C5 -175°; C3-Si4-C6-C7 180°; Si4-C6-C7-N8 62°; C6-C7-N8-N9 59°,1.20
5,C1-S2-C3-Si4 180°; S2-C3-Si4-C5 -67°; C3-Si4-C6-C7 48°; Si4-C6-C7-N8 172°; C6-C7-N8-N9 71°,1.43

### CSCc1[nH]cnc1CCc1ccc(/C=N/OC(C)(C)C)cc1

conformer,shape,energy above the lowest (kcal/mol)
1,C1-S2-C3-C4 -62°; S2-C3-C4-N5 -42°; N7-C8-C9-C10 -80°; C8-C9-C10-C11 -61°; C9-C10-C11-C12 -83°,0.00
2,C1-S2-C3-C4 -63°; S2-C3-C4-N5 -36°; N7-C8-C9-C10 150°; C8-C9-C10-C11 -54°; C9-C10-C11-C12 162°,2.44
3,C1-S2-C3-C4 -59°; S2-C3-C4-N5 -54°; N7-C8-C9-C10 63°; C8-C9-C10-C11 -177°; C9-C10-C11-C12 84°,2.47
4,C1-S2-C3-C4 -63°; S2-C3-C4-N5 -36°; N7-C8-C9-C10 152°; C8-C9-C10-C11 -55°; C9-C10-C11-C12 162°,2.55
5,C1-S2-C3-C4 53°; S2-C3-C4-N5 -110°; N7-C8-C9-C10 72°; C8-C9-C10-C11 179°; C9-C10-C11-C12 89°,4.19